Computed electron affinities of radicals (isolated molecules, 298.15 K, ±2 kJ/mol)

{"radical": "CC(C)(C)OC(OC(=O)c1cc[nH]n1)c1c[nH]cc1[O]", "anion": "CC(C)(C)OC(OC(=O)c1cc[nH]n1)c1c[nH]cc1[O-]", "electron_affinity_kj_per_mol": 161.1}
{"radical": "[CH2]C(=O)NCCCCCOC", "anion": "[CH2-]C(=O)NCCCCCOC", "electron_affinity_kj_per_mol": 168.4}
{"radical": "COC(=O)COC(=O)O[CH]C(=O)O", "anion": "COC(=O)COC(=O)O[CH-]C(=O)O", "electron_affinity_kj_per_mol": 192.6}
{"radical": "N#C[CH]C(O)=CCc1ccccc1", "anion": "N#C[CH-]C(O)=CCc1ccccc1", "electron_affinity_kj_per_mol": 197.1}
{"radical": "CC(C)(C)OC(OC(=O)c1cc[nH]n1)C1=C[N]C=C1O", "anion": "CC(C)(C)OC(OC(=O)c1cc[nH]n1)c1c[n-]cc1O", "electron_affinity_kj_per_mol": 199.9}
{"radical": "[CH2]S(=O)C1CCOC1=O", "anion": "[CH2-]S(=O)C1CCOC1=O", "electron_affinity_kj_per_mol": 212.0}
{"radical": "[O]Cc1ccc(-c2ccccc2)cn1", "anion": "[O-]Cc1ccc(-c2ccccc2)cn1", "electron_affinity_kj_per_mol": 217.0}
{"radical": "COC(=O)[CH]OC(=O)OCC(=O)O", "anion": "COC(=O)[CH-]OC(=O)OCC(=O)O", "electron_affinity_kj_per_mol": 217.5}
{"radical": "[CH2]C(=O)OCC(=N)N", "anion": "[CH2-]C(=O)OCC(=N)N", "electron_affinity_kj_per_mol": 219.9}
{"radical": "CC(=O)OCC([NH])=N", "anion": "CC(=O)OCC(=N)[NH-]", "electron_affinity_kj_per_mol": 227.2}
{"radical": "CC(C)(C)c1csc(C[O])n1", "anion": "CC(C)(C)c1csc(C[O-])n1", "electron_affinity_kj_per_mol": 240.1}
{"radical": "N#CCC([O])=CCc1ccccc1", "anion": "N#CCC([O-])=CCc1ccccc1", "electron_affinity_kj_per_mol": 242.7}
{"radical": "CS(=O)[C]1CCOC1=O", "anion": "CS(=O)[C-]1CCOC1=O", "electron_affinity_kj_per_mol": 247.7}
{"radical": "COCCCCC[N]C(C)=O", "anion": "COCCCCC[N-]C(C)=O", "electron_affinity_kj_per_mol": 270.3}
{"radical": "CC(C)(C)c1cc(C(=O)[N]c2cnco2)no1", "anion": "CC(C)(C)c1cc(C(=O)[N-]c2cnco2)no1", "electron_affinity_kj_per_mol": 299.3}
{"radical": "[NH]C(=O)C=CC=Nc1ccccc1", "anion": "[NH-]C(=O)C=CC=Nc1ccccc1", "electron_affinity_kj_per_mol": 318.6}
{"radical": "CC(C)(C)OC(OC(=O)C1=N[N]C=C1)c1c[nH]cc1O", "anion": "CC(C)(C)OC(OC(=O)c1cc[n-]n1)c1c[nH]cc1O", "electron_affinity_kj_per_mol": 371.3}
{"radical": "COC(=O)COC(=O)OCC([O])=O", "anion": "COC(=O)COC(=O)OCC(=O)[O-]", "electron_affinity_kj_per_mol": 390.7}
{"radical": "COC(=O)c1csc(C([O])=O)n1", "anion": "COC(=O)c1csc(C(=O)[O-])n1", "electron_affinity_kj_per_mol": 401.7}